## Calculated conformers (isolated molecules, atoms numbered as in the SMILES, hydrogens last, from a machine-learned potential, ±0.1 kcal/mol)

### CN(OB(O)O)c1nc(S(=O)(=O)c2nn[nH]n2)c(O)s1

conformer: shape, relative energy (kcal/mol)
- 1: C1-N2-O3-B4 -111°; N2-O3-B4-O5 -2°; O3-B4-O5-H24 -2°; O3-B4-O6-H25 -1°; C1-N2-C7-N8 38°; hydrogen bond O19-H···O11 1.83 Å, 0.00
- 2: C1-N2-O3-B4 95°; N2-O3-B4-O5 -5°; O3-B4-O5-H24 -180°; O3-B4-O6-H25 -1°; C1-N2-C7-N8 -33°; hydrogen bond O19-H···O12 1.84 Å, 1.20
- 3: C1-N2-O3-B4 -92°; N2-O3-B4-O5 5°; O3-B4-O5-H24 180°; O3-B4-O6-H25 1°; C1-N2-C7-N8 30°; hydrogen bond O19-H···O11 1.83 Å, 2.11
- 4: C1-N2-O3-B4 95°; N2-O3-B4-O5 174°; O3-B4-O5-H24 177°; O3-B4-O6-H25 179°; C1-N2-C7-N8 -36°; hydrogen bond O19-H···O11 1.83 Å, 5.00
- 5: C1-N2-O3-B4 -94°; N2-O3-B4-O5 -175°; O3-B4-O5-H24 -177°; O3-B4-O6-H25 -179°; C1-N2-C7-N8 36°; hydrogen bond O19-H···O11 1.83 Å, 5.76

### COC(=O)c1cnccc1OC(C)=O

- 1: C1-O2-C3-O4 1°; O2-C3-C5-C6 -12°; C9-C10-O11-C12 120°; C10-O11-C12-C13 169°, 0.00
- 2: C1-O2-C3-O4 1°; O2-C3-C5-C6 -6°; C9-C10-O11-C12 117°; C10-O11-C12-C13 168°, 0.03
- 3: C1-O2-C3-O4 -3°; O2-C3-C5-C6 157°; C9-C10-O11-C12 122°; C10-O11-C12-C13 174°, 1.10

### CP(C)C[SiH2]c1cccs1

- 1: C1-P2-C4-Si5 -179°; P2-C4-Si5-C6 -62°; C4-Si5-C6-C7 110°, 0.00
- 2: C1-P2-C4-Si5 81°; P2-C4-Si5-C6 72°; C4-Si5-C6-C7 -49°, 0.52
- 3: C1-P2-C4-Si5 -179°; P2-C4-Si5-C6 176°; C4-Si5-C6-C7 100°, 0.94
- 4: C1-P2-C4-Si5 177°; P2-C4-Si5-C6 -74°; C4-Si5-C6-C7 88°, 0.95
- 5: C1-P2-C4-Si5 -180°; P2-C4-Si5-C6 66°; C4-Si5-C6-C7 70°, 1.28

### NC(=O)/C=C/C=C\CO

- 1: H10-N1-C2-O3 1°; N1-C2-C4-C5 -180°; C4-C5-C6-C7 180°; C6-C7-C8-O9 121°; C7-C8-O9-H18 -60°, 0.00
- 2: H10-N1-C2-O3 -5°; N1-C2-C4-C5 -179°; C4-C5-C6-C7 177°; C6-C7-C8-O9 138°; C7-C8-O9-H18 175°, 0.81
- 3: H10-N1-C2-O3 -10°; N1-C2-C4-C5 21°; C4-C5-C6-C7 -178°; C6-C7-C8-O9 -121°; C7-C8-O9-H18 55°, 1.79
- 4: H10-N1-C2-O3 -9°; N1-C2-C4-C5 13°; C4-C5-C6-C7 179°; C6-C7-C8-O9 -55°; C7-C8-O9-H18 -52°, 1.88
- 5: H10-N1-C2-O3 10°; N1-C2-C4-C5 -22°; C4-C5-C6-C7 177°; C6-C7-C8-O9 128°; C7-C8-O9-H18 168°, 2.53

18
NC(=O)/C=C/C=C\CO conformer 1, 0.00 kcal/mol
N 3.252 -1.630 1.340
C 2.354 -0.640 1.086
O 2.585 0.528 1.344
C 1.084 -1.099 0.468
C 0.126 -0.212 0.166
C -1.130 -0.582 -0.456
C -2.129 0.258 -0.777
C -2.148 1.740 -0.576
O -2.333 2.422 -1.811
H 4.127 -1.382 1.763
H 3.055 -2.590 1.139
H 0.950 -2.155 0.263
H 0.330 0.825 0.402
H -1.258 -1.635 -0.679
H -3.011 -0.148 -1.258
H -1.250 2.092 -0.066
H -3.005 2.018 0.036
H -1.600 2.188 -2.384

18
NC(=O)/C=C/C=C\CO conformer 2, 0.81 kcal/mol
N -1.410 -0.564 -3.636
C -0.630 -0.763 -2.537
O 0.233 -1.622 -2.502
C -0.929 0.138 -1.396
C -0.220 0.046 -0.262
C -0.450 0.893 0.891
C 0.196 0.809 2.065
C 1.257 -0.175 2.427
O 2.263 0.538 3.137
H -1.216 -1.103 -4.459
H -2.057 0.198 -3.690
H -1.728 0.864 -1.496
H 0.557 -0.707 -0.234
H -1.218 1.650 0.784
H -0.063 1.501 2.857
H 0.823 -0.952 3.065
H 1.673 -0.658 1.542
H 2.917 -0.092 3.444

18
NC(=O)/C=C/C=C\CO conformer 3, 1.79 kcal/mol
N -2.640 -0.004 1.605
C -1.984 1.184 1.789
O -2.512 2.139 2.329
C -0.605 1.278 1.251
C -0.101 0.498 0.282
C 1.243 0.675 -0.240
C 1.808 -0.032 -1.233
C 1.186 -1.156 -1.997
O 1.947 -2.351 -1.870
H -3.524 -0.082 2.075
H -2.112 -0.847 1.483
H -0.030 2.099 1.658
H -0.722 -0.276 -0.150
H 1.827 1.459 0.227
H 2.829 0.200 -1.514
H 1.189 -0.927 -3.061
H 0.149 -1.324 -1.701
H 2.051 -2.534 -0.934

18
NC(=O)/C=C/C=C\CO conformer 4, 1.88 kcal/mol
N 1.327 -1.505 2.184
C 1.227 -0.191 2.545
O 1.551 0.202 3.651
C 0.667 0.745 1.540
C 0.025 0.385 0.418
C -0.523 1.350 -0.518
C -1.160 1.023 -1.654
C -1.374 -0.389 -2.132
O -0.168 -1.143 -2.237
H 1.816 -2.100 2.828
H 1.323 -1.769 1.217
H 0.789 1.788 1.802
H -0.111 -0.660 0.175
H -0.403 2.396 -0.263
H -1.545 1.819 -2.278
H -1.898 -0.378 -3.089
H -1.995 -0.942 -1.427
H 0.450 -0.630 -2.762

### NC(=O)/C=C\C=C/CO

- 1: H10-N1-C2-O3 173°; N1-C2-C4-C5 179°; C4-C5-C6-C7 -179°; C6-C7-C8-O9 -122°; C7-C8-O9-H18 55°, 0.00
- 2: H10-N1-C2-O3 -178°; N1-C2-C4-C5 -174°; C4-C5-C6-C7 -60°; C6-C7-C8-O9 117°; C7-C8-O9-H18 -64°; hydrogen bond O9-H···O3 1.93 Å, 0.62
- 3: H10-N1-C2-O3 -4°; N1-C2-C4-C5 -180°; C4-C5-C6-C7 179°; C6-C7-C8-O9 59°; C7-C8-O9-H18 47°, 0.71
- 4: H10-N1-C2-O3 -3°; N1-C2-C4-C5 -180°; C4-C5-C6-C7 -180°; C6-C7-C8-O9 -1°; C7-C8-O9-H18 -179°, 1.55

18
NC(=O)/C=C\C=C/CO conformer 1, 0.00 kcal/mol
N 3.253 -1.577 1.246
C 1.992 -1.435 0.747
O 1.285 -2.402 0.521
C 1.591 -0.020 0.542
C 0.411 0.405 0.053
C -0.706 -0.425 -0.364
C -1.857 0.048 -0.874
C -2.237 1.477 -1.096
O -3.433 1.805 -0.397
H 3.880 -0.802 1.331
H 3.613 -2.509 1.342
H 2.323 0.729 0.818
H 0.290 1.477 -0.031
H -0.577 -1.491 -0.250
H -2.627 -0.666 -1.141
H -1.433 2.163 -0.826
H -2.467 1.640 -2.148
H -3.299 1.583 0.527

18
NC(=O)/C=C\C=C/CO conformer 2, 0.62 kcal/mol
N 0.298 -2.464 1.577
C 0.215 -1.205 1.072
O -0.688 -0.451 1.401
C 1.313 -0.868 0.133
C 1.558 0.326 -0.427
C 0.830 1.598 -0.331
C -0.434 1.846 -0.689
C -1.421 0.852 -1.213
O -2.530 0.726 -0.343
H 1.049 -3.083 1.346
H -0.398 -2.755 2.238
H 2.018 -1.665 -0.069
H 2.473 0.383 -1.010
H 1.445 2.436 -0.019
H -0.801 2.861 -0.590
H -0.940 -0.113 -1.387
H -1.821 1.203 -2.165
H -2.167 0.373 0.478

18
NC(=O)/C=C\C=C/CO conformer 3, 0.71 kcal/mol
N -2.553 2.113 -1.762
C -1.354 1.553 -1.435
O -0.350 1.773 -2.092
C -1.416 0.673 -0.241
C -0.383 0.002 0.301
C 0.994 0.009 -0.160
C 1.971 -0.679 0.457
C 1.781 -1.555 1.667
O 0.852 -2.616 1.461
H -2.578 2.757 -2.530
H -3.367 1.996 -1.192
H -2.388 0.566 0.225
H -0.599 -0.615 1.164
H 1.219 0.604 -1.032
H 2.975 -0.610 0.056
H 1.379 -0.979 2.500
H 2.746 -1.954 1.984
H 1.071 -3.038 0.628

18
NC(=O)/C=C\C=C/CO conformer 4, 1.55 kcal/mol
N 3.737 -0.545 -0.651
C 2.530 0.079 -0.524
O 2.416 1.277 -0.721
C 1.432 -0.835 -0.127
C 0.141 -0.502 0.068
C -0.424 0.829 -0.078
C -1.706 1.181 0.120
C -2.907 0.396 0.529
O -2.635 -0.980 0.731
H 4.521 0.003 -0.951
H 3.837 -1.535 -0.545
H 1.709 -1.872 0.019
H -0.535 -1.291 0.359
H 0.266 1.604 -0.375
H -1.948 2.227 -0.036
H -3.672 0.524 -0.245
H -3.305 0.845 1.446
H -3.456 -1.406 0.981

### NC(=O)/C=C\C=C\CO

- 1: H10-N1-C2-O3 -177°; N1-C2-C4-C5 -178°; C4-C5-C6-C7 -180°; C6-C7-C8-O9 -120°; C7-C8-O9-H18 59°, 0.00
- 2: H10-N1-C2-O3 -168°; N1-C2-C4-C5 -174°; C4-C5-C6-C7 -177°; C6-C7-C8-O9 -1°; C7-C8-O9-H18 -55°, 0.44
- 3: H10-N1-C2-O3 -170°; N1-C2-C4-C5 -175°; C4-C5-C6-C7 180°; C6-C7-C8-O9 130°; C7-C8-O9-H18 173°, 1.18
- 4: H10-N1-C2-O3 169°; N1-C2-C4-C5 175°; C4-C5-C6-C7 180°; C6-C7-C8-O9 -121°; C7-C8-O9-H18 -67°, 1.64
- 5: H10-N1-C2-O3 -161°; N1-C2-C4-C5 37°; C4-C5-C6-C7 -176°; C6-C7-C8-O9 3°; C7-C8-O9-H18 65°, 2.15

18
NC(=O)/C=C\C=C\CO conformer 1, 0.00 kcal/mol
N -0.349 3.411 1.686
C -0.041 2.266 1.016
O 0.975 2.173 0.347
C -1.050 1.190 1.178
C -0.961 -0.047 0.657
C 0.116 -0.588 -0.151
C 0.075 -1.846 -0.614
C 1.153 -2.448 -1.454
O 0.660 -2.868 -2.722
H -1.157 3.486 2.270
H 0.302 4.173 1.641
H -1.926 1.434 1.767
H -1.781 -0.727 0.859
H 0.958 0.055 -0.364
H -0.784 -2.477 -0.405
H 1.542 -3.352 -0.987
H 1.978 -1.740 -1.565
H 0.290 -2.096 -3.157

18
NC(=O)/C=C\C=C\CO conformer 2, 0.44 kcal/mol
N 0.030 0.488 -3.704
C -0.166 0.266 -2.370
O -1.110 -0.393 -1.968
C 0.839 0.926 -1.502
C 0.935 0.772 -0.169
C 0.116 -0.071 0.680
C 0.290 -0.089 2.009
C -0.518 -0.907 2.965
O -1.538 -1.673 2.365
H 0.889 0.875 -4.042
H -0.555 -0.017 -4.344
H 1.542 1.587 -1.993
H 1.716 1.331 0.336
H -0.634 -0.685 0.206
H 1.056 0.536 2.459
H -0.925 -0.246 3.740
H 0.132 -1.619 3.475
H -2.099 -1.083 1.857

18
NC(=O)/C=C\C=C\CO conformer 3, 1.18 kcal/mol
N -2.375 0.995 -2.920
C -1.677 0.462 -1.874
O -1.716 -0.731 -1.628
C -0.921 1.468 -1.089
C -0.081 1.194 -0.074
C 0.266 -0.112 0.454
C 1.124 -0.239 1.476
C 1.493 -1.547 2.084
O 2.913 -1.611 2.159
H -2.231 1.940 -3.217
H -2.835 0.356 -3.542
H -1.061 2.504 -1.370
H 0.404 2.037 0.405
H -0.191 -0.978 -0.002
H 1.585 0.638 1.919
H 1.090 -2.364 1.481
H 1.061 -1.616 3.088
H 3.152 -2.397 2.652

18
NC(=O)/C=C\C=C\CO conformer 4, 1.64 kcal/mol
N 3.174 0.413 2.194
C 2.100 0.026 1.444
O 2.059 -1.069 0.911
C 1.019 1.041 1.382
C -0.097 0.944 0.638
C -0.475 -0.139 -0.249
C -1.629 -0.112 -0.931
C -2.074 -1.203 -1.849
O -2.274 -0.747 -3.183
H 3.282 1.361 2.497
H 3.978 -0.186 2.187
H 1.154 1.927 1.989
H -0.800 1.770 0.696
H 0.204 -0.975 -0.343
H -2.296 0.740 -0.820
H -1.309 -1.974 -1.906
H -2.990 -1.666 -1.468
H -3.025 -0.151 -3.189